**Computed conformers (isolated molecules, atoms numbered as in the SMILES, hydrogens last, from a machine-learned potential, ±0.1 kcal/mol)**

CS(=O)(=O)[C@@H]1CC[C@@H](B(O)O)C1=O:

conformer: shape | relative energy (kcal/mol)
- 1: C1-S2-C5-C6 -175°; C7-C8-B9-O10 -22°; C8-B9-O10-H23 -178°; C8-B9-O11-H24 -5°; hydrogen bond O11-H···O13 2.09 Å | 0.00
- 2: C1-S2-C5-C6 -175°; C7-C8-B9-O10 147°; C8-B9-O10-H23 -4°; C8-B9-O11-H24 -179°; hydrogen bond O10-H···O13 1.98 Å | 0.05
- 3: C1-S2-C5-C6 -175°; C7-C8-B9-O10 146°; C8-B9-O10-H23 -3°; C8-B9-O11-H24 0°; hydrogen bond O10-H···O13 1.97 Å | 3.18

CS(=O)(=O)[C@@H]1CC[C@H](B(O)O)C1=O:

- 1: C1-S2-C5-C6 -175°; C7-C8-B9-O10 88°; C8-B9-O10-H23 -177°; C8-B9-O11-H24 -2°; hydrogen bond O11-H···O4 1.82 Å | 0.00
- 2: C1-S2-C5-C6 -176°; C7-C8-B9-O10 120°; C8-B9-O10-H23 3°; C8-B9-O11-H24 -4°; hydrogen bond O11-H···O3 1.91 Å | 3.16
- 3: C1-S2-C5-C6 -176°; C7-C8-B9-O10 90°; C8-B9-O10-H23 5°; C8-B9-O11-H24 -4°; hydrogen bond O11-H···O4 1.84 Å | 3.46
- 4: C1-S2-C5-C6 -53°; C7-C8-B9-O10 -160°; C8-B9-O10-H23 7°; C8-B9-O11-H24 179°; hydrogen bond O10-H···O13 2.18 Å | 5.15

O=C(N/C=N/O)c1n[nH]c(F)n1:

- 1: O1-C2-N3-C4 0°; C2-N3-C4-N5 -180°; C4-N5-O6-H15 180°; O1-C2-C7-N8 0° | 0.00
- 2: O1-C2-N3-C4 0°; C2-N3-C4-N5 180°; C4-N5-O6-H15 -180°; O1-C2-C7-N8 -179° | 0.87
- 3: O1-C2-N3-C4 171°; C2-N3-C4-N5 -172°; C4-N5-O6-H15 180°; O1-C2-C7-N8 -22° | 5.69
- 4: O1-C2-N3-C4 0°; C2-N3-C4-N5 -1°; C4-N5-O6-H15 180°; O1-C2-C7-N8 0°; hydrogen bond N3-H···N12 2.20 Å | 5.92
- 5: O1-C2-N3-C4 0°; C2-N3-C4-N5 0°; C4-N5-O6-H15 -180°; O1-C2-C7-N8 180° | 6.96

CS/C=C(/C1CC1)[N+](=O)[O-]:

- 1: C1-S2-C3-C4 -179°; C3-C4-C5-C6 99°; C3-C4-N8-O9 176° | 0.00
- 2: C1-S2-C3-C4 -108°; C3-C4-C5-C6 31°; C3-C4-N8-O9 73° | 8.20

CS/C=C(\C1CC1)[N+](=O)[O-]:

- 1: C1-S2-C3-C4 178°; C3-C4-C5-C6 48°; C3-C4-N8-O9 -13° | 0.00
- 2: C1-S2-C3-C4 -175°; C3-C4-C5-C6 -32°; C3-C4-N8-O9 -176° | 2.44

CS(=O)(=O)[C@@H]1C(=O)OC[C@@H]1c1ccc(C#N)cc1:

- 1: C1-S2-C5-C6 -59°; C9-C10-C11-C12 143° | 0.00
- 2: C1-S2-C5-C6 -65°; C9-C10-C11-C12 146° | 0.88
- 3: C1-S2-C5-C6 44°; C9-C10-C11-C12 150° | 1.11